**Calculated electron affinities of radicals (gas phase, 298.15 K, ±0.5 kcal/mol)**

radical: anion, electron affinity (kcal/mol)
[O]CCC=CCC1CC1: [O-]CCC=CCC1CC1, 46.8
[S]CC=CCS: [S-]CC=CCS, 56.5
[O]CCC=CC[N+](=O)[O-]: O=[N+]([O-])CC=CCC[O-], 57.3
O=[N+]([O-])CC=CC[S]: O=[N+]([O-])CC=CC[S-], 58.3
[O]CCC=CCCO: [O-]CCC=CCCO, 62.4